Conformers (calculated, isolated molecules, atoms numbered as in the SMILES, hydrogens last, ±0.004 eV)

**CCC(=O)[C@]1([C@H](CO)C(=O)OCF)COC[C@H]1OC(F)(F)F**

| conformer | shape | energy above the lowest (eV) |
| --- | --- | --- |
| 1 | C1-C2-C3-O4 -2°; C2-C3-C5-C6 122°; C3-C5-C6-C7 61°; C5-C6-C7-O8 -85°; C6-C7-O8-H31 75°; hydrogen bond O8-H···O4 1.94 Å | 0.000 |
| 2 | C1-C2-C3-O4 -1°; C2-C3-C5-C6 -127°; C3-C5-C6-C7 67°; C5-C6-C7-O8 -52°; C6-C7-O8-H31 -69° | 0.020 |
| 3 | C1-C2-C3-O4 -4°; C2-C3-C5-C6 -135°; C3-C5-C6-C7 -169°; C5-C6-C7-O8 68°; C6-C7-O8-H31 -84°; hydrogen bond O8-H···O15 1.98 Å | 0.078 |
| 4 | C1-C2-C3-O4 -20°; C2-C3-C5-C6 156°; C3-C5-C6-C7 -77°; C5-C6-C7-O8 46°; C6-C7-O8-H31 60° | 0.147 |
| 5 | C1-C2-C3-O4 -84°; C2-C3-C5-C6 -155°; C3-C5-C6-C7 -169°; C5-C6-C7-O8 64°; C6-C7-O8-H31 -83°; hydrogen bond O8-H···O15 2.03 Å | 0.151 |

**CCC(=O)[C@]1([C@H](CO)C(=O)OCF)COC[C@@H]1OC(F)(F)F**

| conformer | shape | energy above the lowest (eV) |
| --- | --- | --- |
| 1 | C1-C2-C3-O4 31°; C2-C3-C5-C6 -58°; C3-C5-C6-C7 -51°; C5-C6-C7-O8 -65°; C6-C7-O8-H31 -64°; hydrogen bond O8-H···O10 2.06 Å | 0.000 |
| 2 | C1-C2-C3-O4 2°; C2-C3-C5-C6 134°; C3-C5-C6-C7 -58°; C5-C6-C7-O8 179°; C6-C7-O8-H31 75° | 0.024 |
| 3 | C1-C2-C3-O4 0°; C2-C3-C5-C6 143°; C3-C5-C6-C7 -49°; C5-C6-C7-O8 -34°; C6-C7-O8-H31 179° | 0.042 |
| 4 | C1-C2-C3-O4 -26°; C2-C3-C5-C6 -110°; C3-C5-C6-C7 82°; C5-C6-C7-O8 -54°; C6-C7-O8-H31 -66°; hydrogen bond O8-H···O10 2.10 Å | 0.072 |
| 5 | C1-C2-C3-O4 -18°; C2-C3-C5-C6 -71°; C3-C5-C6-C7 -46°; C5-C6-C7-O8 79°; C6-C7-O8-H31 -160° | 0.090 |

**CCC(=O)[C@]1([C@@H](CO)C(=O)OCF)COC[C@H]1OC(F)(F)F**

| conformer | shape | energy above the lowest (eV) |
| --- | --- | --- |
| 1 | C1-C2-C3-O4 90°; C2-C3-C5-C6 -112°; C3-C5-C6-C7 -46°; C5-C6-C7-O8 -52°; C6-C7-O8-H31 83°; hydrogen bond O8-H···O4 2.04 Å | 0.000 |
| 2 | C1-C2-C3-O4 20°; C2-C3-C5-C6 -56°; C3-C5-C6-C7 172°; C5-C6-C7-O8 -179°; C6-C7-O8-H31 -75°; hydrogen bond O8-H···O10 2.24 Å | 0.045 |
| 3 | C1-C2-C3-O4 -5°; C2-C3-C5-C6 129°; C3-C5-C6-C7 -162°; C5-C6-C7-O8 -160°; C6-C7-O8-H31 -57° | 0.047 |
| 4 | C1-C2-C3-O4 -4°; C2-C3-C5-C6 -115°; C3-C5-C6-C7 -52°; C5-C6-C7-O8 -179°; C6-C7-O8-H31 59° | 0.056 |
| 5 | C1-C2-C3-O4 -4°; C2-C3-C5-C6 -174°; C3-C5-C6-C7 -73°; C5-C6-C7-O8 -76°; C6-C7-O8-H31 -173° | 0.069 |

**CCC(=O)[C@]1([C@@H](CO)C(=O)OCF)COC[C@@H]1OC(F)(F)F**

| conformer | shape | energy above the lowest (eV) |
| --- | --- | --- |
| 1 | C1-C2-C3-O4 8°; C2-C3-C5-C6 127°; C3-C5-C6-C7 -77°; C5-C6-C7-O8 53°; C6-C7-O8-H31 70°; hydrogen bond O8-H···O10 2.21 Å | 0.000 |
| 2 | C1-C2-C3-O4 13°; C2-C3-C5-C6 -42°; C3-C5-C6-C7 178°; C5-C6-C7-O8 72°; C6-C7-O8-H31 -78°; hydrogen bond O8-H···O15 1.92 Å | 0.125 |
| 3 | C1-C2-C3-O4 24°; C2-C3-C5-C6 -84°; C3-C5-C6-C7 -47°; C5-C6-C7-O8 78°; C6-C7-O8-H31 -95°; hydrogen bond O8-H···O4 2.29 Å | 0.146 |
| 4 | C1-C2-C3-O4 32°; C2-C3-C5-C6 -69°; C3-C5-C6-C7 -52°; C5-C6-C7-O8 67°; C6-C7-O8-H31 66°; hydrogen bond O8-H···O10 2.07 Å | 0.205 |
| 5 | C1-C2-C3-O4 2°; C2-C3-C5-C6 -110°; C3-C5-C6-C7 -46°; C5-C6-C7-O8 -52°; C6-C7-O8-H31 84°; hydrogen bond O8-H···O4 2.06 Å | 0.210 |